## Computed proton affinities (isolated molecules, 298.15 K, ±2 kJ/mol)

### OCCc1cc2c(cc1C(F)F)CCCC2

ion formed,atom,proton affinity (kJ/mol)
[OH2+]CCc1cc2c(cc1C(F)F)CCCC2,O,844

### CC(=O)Oc1cc2cccc(C(C)=O)c2[nH]1

ion formed,atom,proton affinity (kJ/mol)
CC(=O)Oc1cc2cccc(C(C)=[OH+])c2[nH]1,O,891

### NC(C(=O)NCF)c1ccccc1

ion formed,atom,proton affinity (kJ/mol)
[NH3+]C(C(=O)NCF)c1ccccc1,N,930
NC(C(=[OH+])NCF)c1ccccc1,O,909

### CC(=O)NNc1csnn1

ion formed,atom,proton affinity (kJ/mol)
CC(=O)NNc1csn[nH+]1,N,898
CC(=[OH+])NNc1csnn1,O,885
CC(=O)NNc1cs[nH+]n1,N,873
CC(=O)N[NH2+]c1csnn1,N,850

### C=CC1CC(CC)OC1=O

ion formed,atom,proton affinity (kJ/mol)
C=CC1CC(CC)OC1=[OH+],O,857
C=CC1CC(CC)[OH+]C1=O,O,779

### Nc1cc(C=O)[nH]n1

ion formed,atom,proton affinity (kJ/mol)
Nc1cc(C=O)[nH][nH+]1,N,893
[NH3+]c1cc(C=O)[nH]n1,N,854
Nc1cc(C=[OH+])[nH]n1,O,832

### O=C(NCC(=O)C1CCCC(CNc2cnon2)C1)c1nnon1

ion formed,atom,proton affinity (kJ/mol)
O=C(CNC(=[OH+])c1nnon1)C1CCCC(CNc2cnon2)C1,O,888
O=C(NCC(=O)C1CCCC(C[NH2+]c2cnon2)C1)c1nnon1,N,886
O=C(NCC(=O)C1CCCC(CNc2c[nH+]on2)C1)c1nnon1,N,851
O=C(NCC(=O)C1CCCC(CNc2cnon2)C1)c1non[nH+]1,N,793
O=C(NCC(=O)C1CCCC(CNc2cnon2)C1)c1nno[nH+]1,N,783
O=C(NCC(=O)C1CCCC(CNc2cnon2)C1)c1n[nH+]on1,N,749

### CC(C)(C)C=NCCCl

ion formed,atom,proton affinity (kJ/mol)
CC(C)(C)C=[NH+]CCCl,N,946

### Cc1cnc[nH]1

ion formed,atom,proton affinity (kJ/mol)
Cc1c[nH+]c[nH]1,N,962

### CC(=O)CC(C)C(N)=O

ion formed,atom,proton affinity (kJ/mol)
CC(=O)CC(C)C(N)=[OH+],O,929